Computed conformers of C1CCC[C@@]23CSCC[C@@H]2COC[C@H]3CC1 (gas phase, atoms numbered as in the SMILES, hydrogens last, ±0.1 kcal/mol)

conformer	shape	relative energy (kcal/mol)
1	C4 on C5 axial; C14 on C5 equatorial; C11 on C10 axial; C4 on C5 equatorial; C6 on C5 axial; C9 on C10 equatorial; C15 on C14 axial	0.00
2	C4 on C5 axial; C14 on C5 equatorial; C11 on C10 axial; C4 on C5 equatorial; C6 on C5 axial; C9 on C10 equatorial; C15 on C14 axial	2.32
3	differs in other angles	5.93